Computed positions (nm), a relaxed molecule. Atoms in the order of the SMILES, hydrogens last

C1: at (0.2095, -0.2191, 0.3340)
C2: at (0.2152, -0.1705, 0.2238)
C3: at (0.2198, -0.1124, 0.0894)
N4: at (0.1560, -0.1973, -0.0109)
C5: at (0.0291, -0.1979, -0.0142)
C6: at (-0.0675, -0.1215, 0.0725)
C7: at (-0.0823, 0.0221, 0.0278)
C8: at (-0.1111, 0.0531, -0.1051)
C9: at (-0.1255, 0.1852, -0.1455)
C10: at (-0.1118, 0.2903, -0.0546)
C11: at (-0.1242, 0.4331, -0.0995)
C12: at (-0.0836, 0.2588, 0.0781)
C13: at (-0.0688, 0.1265, 0.1188)
O14: at (-0.0363, -0.2725, -0.1054)
C15: at (0.0464, -0.3460, -0.1955)
H16: at (0.2056, -0.2625, 0.4309)
H17: at (0.3240, -0.1004, 0.0605)
H18: at (0.1756, -0.0125, 0.0921)
H19: at (-0.1637, -0.1725, 0.0678)
H20: at (-0.0329, -0.1247, 0.1757)
H21: at (-0.1223, -0.0269, -0.1772)
H22: at (-0.1480, 0.2072, -0.2490)
H23: at (-0.0280, 0.4716, -0.1333)
H24: at (-0.1586, 0.4969, -0.0183)
H25: at (-0.1944, 0.4422, -0.1823)
H26: at (-0.0729, 0.3385, 0.1506)
H27: at (-0.0466, 0.1044, 0.2225)
H28: at (-0.0221, -0.3990, -0.2607)
H29: at (0.1097, -0.4156, -0.1408)
H30: at (0.1099, -0.2785, -0.2524)

Bonds of each atom but hydrogen, with their lengths:
C1: C2 0.1206, H16 0.1062
C2: C1 0.1206, C3 0.1465
C3: C2 0.1465, N4 0.1461, H17 0.1088, H18 0.1093
N4: C3 0.1461, C5 0.1269
C5: N4 0.1269, C6 0.1506, O14 0.1348
C6: C5 0.1506, C7 0.1511, H19 0.1090, H20 0.1089
C7: C6 0.1511, C8 0.1395, C13 0.1391
C8: C7 0.1395, C9 0.1389, H21 0.1083
C9: C8 0.1389, C10 0.1396, H22 0.1082
C10: C9 0.1396, C11 0.1502, C12 0.1393
C11: C10 0.1502, H23 0.1090, H24 0.1088, H25 0.1089
C12: C10 0.1393, C13 0.1392, H26 0.1083
C13: C7 0.1391, C12 0.1392, H27 0.1083
O14: C5 0.1348, C15 0.1427
C15: O14 0.1427, H28 0.1084, H29 0.1088, H30 0.1087

Double bond: N4=C5
Triple bond: C1#C2
Aromatic bonds: C7:C8, C7:C13, C8:C9, C9:C10, C10:C12, C12:C13

N4=C5 E: C3 and O14 on opposite sides

SMILES: C#CC/N=C(\Cc1ccc(C)cc1)OC